# Conformers, calculated (gas phase, atoms numbered as in the SMILES, hydrogens last, ±0.004 eV)

## CS(=O)(=O)c1ccc(CN)nn1

conformer,shape,ΔE (eV)
1,C1-S2-C5-C6 140°; C7-C8-C9-N10 29°; C8-C9-N10-H20 76°,0.000
2,C1-S2-C5-C6 -142°; C7-C8-C9-N10 34°; C8-C9-N10-H20 -167°,0.002
3,C1-S2-C5-C6 -140°; C7-C8-C9-N10 -126°; C8-C9-N10-H20 61°,0.031
4,C1-S2-C5-C6 146°; C7-C8-C9-N10 179°; C8-C9-N10-H20 57°,0.038

## C#C[C@H](O)C(=O)CS(C)(=O)=O

conformer,shape,ΔE (eV)
1,C2-C3-O4-H14 -112°; C2-C3-C5-O6 120°; C3-C5-C7-S8 -93°; C5-C7-S8-C9 -69°; hydrogen bond O4-H···O6 2.04 Å,0.000
2,C2-C3-O4-H14 -173°; C2-C3-C5-O6 -88°; C3-C5-C7-S8 95°; C5-C7-S8-C9 72°; hydrogen bond O4-H···O10 1.96 Å,0.004
3,C2-C3-O4-H14 -55°; C2-C3-C5-O6 -53°; C3-C5-C7-S8 -83°; C5-C7-S8-C9 -63°; hydrogen bond O4-H···O11 1.98 Å,0.015
4,C2-C3-O4-H14 -52°; C2-C3-C5-O6 -137°; C3-C5-C7-S8 73°; C5-C7-S8-C9 49°; hydrogen bond O4-H···O10 1.90 Å,0.060

## O=CCSC(=O)Cc1cccs1

conformer,shape,ΔE (eV)
1,O1-C2-C3-S4 -127°; C2-C3-S4-C5 -84°; C3-S4-C5-O6 -3°; S4-C5-C7-C8 -95°; C5-C7-C8-C9 109°,0.000
2,O1-C2-C3-S4 -129°; C2-C3-S4-C5 -84°; C3-S4-C5-O6 -3°; S4-C5-C7-C8 -94°; C5-C7-C8-C9 -79°,0.009
3,O1-C2-C3-S4 -126°; C2-C3-S4-C5 -84°; C3-S4-C5-O6 -3°; S4-C5-C7-C8 -103°; C5-C7-C8-C9 -94°,0.009
4,O1-C2-C3-S4 126°; C2-C3-S4-C5 85°; C3-S4-C5-O6 -3°; S4-C5-C7-C8 -103°; C5-C7-C8-C9 -90°,0.015
5,O1-C2-C3-S4 127°; C2-C3-S4-C5 83°; C3-S4-C5-O6 -2°; S4-C5-C7-C8 -105°; C5-C7-C8-C9 -84°,0.015